Computed enthalpies of homolysis of NC(=O)c1[nH]c(O)nc1B(O)O (isolated molecules, 298.15 K, from a machine-learned potential, ±0.5 kcal/mol)

bond,radicals formed,enthalpy of homolysis (kcal/mol)
C-N,[NH2] + O=[C]c1[nH]c(O)nc1B(O)O,105.2
C-C,N[C]=O + OB(O)c1[c][nH]c(O)n1,116.5
C-O,NC(=O)c1[nH][c]nc1B(O)O + [OH],119.8
C-B,NC(=O)c1[c]nc(O)[nH]1 + O[B]O,130.9
B-O,NC(=O)c1[nH]c(O)nc1[B]O + [OH],154.3
N-H,[NH]C(=O)c1[nH]c(O)nc1B(O)O + [H],117.9
N-H,NC(=O)C1=C(B(O)O)N=C(O)[N]1 + [H],97.8
O-H,NC(=O)c1[nH]c([O])nc1B(O)O + [H],81.6
O-H,NC(=O)c1[nH]c(O)nc1B([O])O + [H],121.1